# Geometry, calculated (isolated molecules, Å, at the energy minimum)

35
C14H19PS
C -0.7972 -0.9390 -2.0817
H -1.1364 -1.9701 -1.9635
H 2.3788 -2.7757 -4.9648
H -1.6721 -0.3328 -2.3231
C -1.6351 2.9774 4.5589
C -1.3719 0.4274 5.6414
C 0.8978 -1.3115 -0.2594
H 2.9053 -0.5783 -5.9738
C 2.1555 -0.6544 -5.1992
H -0.9859 -0.5881 5.5725
H 0.6676 -2.3661 -0.1486
C 2.1095 -0.8497 0.0462
C -0.2178 -0.4510 -0.7472
H -1.3530 3.4379 5.5057
H -2.4609 0.3995 5.5807
C -0.8430 0.2905 1.8271
H 2.3481 0.2009 -0.0584
H -2.7049 2.7629 4.5763
C 0.5173 0.3813 -3.7688
C -1.5174 0.7660 2.8818
H 0.1256 0.5787 -0.8579
C 1.8594 -1.8880 -4.6321
C 0.2152 -0.8517 -3.1902
H -1.4268 3.6875 3.7605
C 1.4800 0.4820 -4.7656
S -1.6057 -0.4503 0.4431
C 0.8964 -1.9831 -3.6329
H 0.2416 0.3138 1.8060
H 0.6716 -2.9456 -3.1916
H -1.0832 0.8377 6.6090
H 2.8907 -1.5069 0.3989
H -0.0084 1.2684 -3.4374
P -0.6363 1.4543 4.3038
H 1.7010 1.4444 -5.2054
H -2.6053 0.7315 2.8897
SMILES: C=C[C@@H](Cc1ccccc1)S/C=C/P(C)C